Computed conformers (gas phase, atoms numbered as in the SMILES, hydrogens last, ±0.004 eV):

**C#CCC/N=C(\CCC)OC**

conformer: shape | relative energy (eV)
1: C2-C3-C4-N5 -66°; C3-C4-N5-C6 128°; N5-C6-C7-C8 -81°; C6-C7-C8-C9 -58°; N5-C6-O10-C11 3° | 0.000
2: C2-C3-C4-N5 180°; C3-C4-N5-C6 -178°; N5-C6-C7-C8 110°; C6-C7-C8-C9 -64°; N5-C6-O10-C11 -1° | 0.012
3: C2-C3-C4-N5 179°; C3-C4-N5-C6 173°; N5-C6-C7-C8 -94°; C6-C7-C8-C9 -180°; N5-C6-O10-C11 1° | 0.015
4: C2-C3-C4-N5 177°; C3-C4-N5-C6 99°; N5-C6-C7-C8 91°; C6-C7-C8-C9 179°; N5-C6-O10-C11 -2° | 0.019
5: C2-C3-C4-N5 176°; C3-C4-N5-C6 95°; N5-C6-C7-C8 108°; C6-C7-C8-C9 -64°; N5-C6-O10-C11 -2° | 0.021

**C#CCC/N=C(/CCOC)OC**

1: C2-C3-C4-N5 179°; C3-C4-N5-C6 -178°; N5-C6-C7-C8 -1°; C6-C7-C8-O9 180°; C7-C8-O9-C10 180° | 0.000
2: C2-C3-C4-N5 177°; C3-C4-N5-C6 85°; N5-C6-C7-C8 1°; C6-C7-C8-O9 -179°; C7-C8-O9-C10 -180° | 0.023
3: C2-C3-C4-N5 -65°; C3-C4-N5-C6 111°; N5-C6-C7-C8 75°; C6-C7-C8-O9 69°; C7-C8-O9-C10 -171° | 0.027
4: C2-C3-C4-N5 177°; C3-C4-N5-C6 84°; N5-C6-C7-C8 81°; C6-C7-C8-O9 65°; C7-C8-O9-C10 -175° | 0.028
5: C2-C3-C4-N5 -66°; C3-C4-N5-C6 142°; N5-C6-C7-C8 73°; C6-C7-C8-O9 65°; C7-C8-O9-C10 -169° | 0.031

**C#CCC/N=C(\CCOC)OC**

1: C2-C3-C4-N5 -180°; C3-C4-N5-C6 -173°; N5-C6-C7-C8 104°; C6-C7-C8-O9 -64°; C7-C8-O9-C10 178° | 0.000
2: C2-C3-C4-N5 176°; C3-C4-N5-C6 97°; N5-C6-C7-C8 102°; C6-C7-C8-O9 -65°; C7-C8-O9-C10 178° | 0.016
3: C2-C3-C4-N5 66°; C3-C4-N5-C6 -165°; N5-C6-C7-C8 102°; C6-C7-C8-O9 -66°; C7-C8-O9-C10 176° | 0.037
4: C2-C3-C4-N5 -66°; C3-C4-N5-C6 108°; N5-C6-C7-C8 86°; C6-C7-C8-O9 -178°; C7-C8-O9-C10 -75° | 0.054
5: C2-C3-C4-N5 -66°; C3-C4-N5-C6 164°; N5-C6-C7-C8 167°; C6-C7-C8-O9 -177°; C7-C8-O9-C10 -180° | 0.077